Enthalpies of isomers, computed (gas phase, 298.15 K)

C11H20OS (±0.6 kcal/mol):

isomer: ΔH relative to the lowest isomer listed (kcal/mol)
OC[C@H]1CCCS[C@@H]2CCCC[C@H]12: 0.0
CC(C)[C@H]1CS[C@@H](C=O)C[C@H](C)C1: 5.6
S[C@H]1CCCO[C@@H]2CCCC[C@@H]2C1: 6.7
CO[C@H]1CC[C@@H]2[C@H]1CCC[C@@H]2SC: 8.6
C1CC[C@H]2CCSCCC[C@H]2OC1: 15.9

C10H21O2PS (±0.2 kcal/mol):

CCSCO[C@H]1COC[C@@H](P(C)C)C1: 0.0
CCSCO[C@H]1COC[C@H](P(C)C)C1: 0.4

C13H17NO2 (±0.3 kcal/mol):

Cc1ccc([C@@H]2CC[C@@H]([N+](=O)[O-])CC2)cc1: 0.0
Cc1ccc([C@@H]2CC[C@H]([N+](=O)[O-])CC2)cc1: 0.6